## Bond strengths (calculated, gas phase, 298.15 K, ±0.5 kcal/mol)

### CC(CO)CCC=O

bond	radicals formed	bond dissociation enthalpy (kcal/mol)
O-H	CC(C[O])CCC=O + [H]	104.9
C-H	[CH2]C(CO)CCC=O + [H]	101.7
C-H	CC([CH]CC=O)CO + [H]	98.0
C-H	C[C](CO)CCC=O + [H]	97.5
C-O	[CH2]C(C)CCC=O + [OH]	94.3
C-H	CC([CH]O)CCC=O + [H]	93.4
C-H	CC(CO)C[CH]C=O + [H]	90.1
C-H	CC(CO)CC[C]=O + [H]	88.9
C-C	[CH3] + O=CCC[CH]CO	88.2
C-C	C[CH]CO + [CH2]CC=O	87.9
C-C	C[CH]CCC=O + [CH2]O	85.0
C-C	[CH2]CC(C)CO + [CH]=O	84.0
C-C	[CH2]C(C)CO + [CH2]C=O	82.5

### CC=CC=CN

bond	radicals formed	bond dissociation enthalpy (kcal/mol)
C-C	[CH]=CC + [CH]=CN	117.8
C-H	C[C]=CC=CN + [H]	107.4
C-H	CC=CC=[C]N + [H]	107.1
C-H	CC=C[C]=CN + [H]	104.2
C-N	[CH]=CC=CC + [NH2]	102.6
C-C	[CH3] + [CH]=CC=CN	101.8
C-H	CC=[C]C=CN + [H]	99.2
N-H	CC=CC=C[NH] + [H]	80.5
C-H	[CH2]C=CC=CN + [H]	80.2

### OCc1ccnc(O)n1

bond	radicals formed	bond dissociation enthalpy (kcal/mol)
C-O	OCc1ccn[c]n1 + [OH]	118.7
C-H	OCc1[c]cnc(O)n1 + [H]	116.2
C-H	OCc1c[c]nc(O)n1 + [H]	108.3
O-H	[O]Cc1ccnc(O)n1 + [H]	106.6
O-H	[O]c1nccc(CO)n1 + [H]	103.5
C-C	[CH2]O + Oc1n[c]ccn1	98.0
C-O	[OH] + [CH2]c1ccnc(O)n1	85.4
C-H	O[CH]c1ccnc(O)n1 + [H]	78.8

### CCCCC(C)CO

bond	radicals formed	bond dissociation enthalpy (kcal/mol)
O-H	CCCCC(C)C[O] + [H]	104.4
C-H	[CH2]C(CO)CCCC + [H]	101.4
C-H	[CH2]CCCC(C)CO + [H]	101.3
C-H	CCC[CH]C(C)CO + [H]	99.0
C-H	C[CH]CCC(C)CO + [H]	98.7
C-H	CC[CH]CC(C)CO + [H]	98.6
C-H	CCCC[C](C)CO + [H]	97.0
C-H	CCCCC(C)[CH]O + [H]	95.2
C-O	[CH2]C(C)CCCC + [OH]	94.2
C-C	[CH3] + [CH2]CCC(C)CO	89.4
C-C	CCCC[CH]CO + [CH3]	89.3
C-C	[CH2]C + [CH2]CC(C)CO	88.3
C-C	[CH2]CC + [CH2]C(C)CO	88.3
C-C	[CH2]CCC + C[CH]CO	87.4
C-C	C[CH]CCCC + [CH2]O	84.6

### C1CC2CCSC2CN1

bond	radicals formed	bond dissociation enthalpy (kcal/mol)
C-H	[CH]1CSC2CNCCC12 + [H]	99.2
C-H	[CH]1CNCC2SCCC12 + [H]	98.6
C-H	C1C[C]2CCSC2CN1 + [H]	97.0
N-H	C1CC2CCSC2C[N]1 + [H]	96.3
C-H	[CH]1NCCC2CCSC12 + [H]	94.8
C-H	[CH]1CC2CCSC2CN1 + [H]	92.7
C-H	[CH]1CC2CCNCC2S1 + [H]	92.3
C-H	C1CC2CCS[C]2CN1 + [H]	91.5

### NCCc1c[nH]cn1

bond	radicals formed	bond dissociation enthalpy (kcal/mol)
C-H	NCCc1[c][nH]cn1 + [H]	120.6
C-H	NCCc1c[nH][c]n1 + [H]	116.4
C-C	[CH2]CN + [c]1c[nH]cn1	110.2
N-H	[NH]CCc1c[nH]cn1 + [H]	100.2
N-H	NCCC1=C[N]C=N1 + [H]	93.0
C-H	N[CH]Cc1c[nH]cn1 + [H]	91.4
C-H	NC[CH]c1c[nH]cn1 + [H]	90.4
C-N	[NH2] + [CH2]Cc1c[nH]cn1	87.1
C-C	[CH2]N + [CH2]c1c[nH]cn1	72.5

### ON=CC1CCCC1

bond	radicals formed	bond dissociation enthalpy (kcal/mol)
C-H	ON=[C]C1CCCC1 + [H]	104.1
C-H	ON=CC1[CH]CCC1 + [H]	97.6
C-H	ON=CC1C[CH]CC1 + [H]	97.2
C-C	[CH]=NO + [CH]1CCCC1	93.9
O-H	[O]N=CC1CCCC1 + [H]	84.3
C-H	ON=C[C]1CCCC1 + [H]	81.3
N-O	[OH] + [N]=CC1CCCC1	61.6

### CC(Cl)CC#N

bond	radicals formed	bond dissociation enthalpy (kcal/mol)
C-C	[CH2]C(C)Cl + [C]#N	119.4
C-H	[CH2]C(Cl)CC#N + [H]	102.4
C-H	C[C](Cl)CC#N + [H]	97.3
C-H	CC(Cl)[CH]C#N + [H]	94.0
C-C	[CH3] + N#CC[CH]Cl	90.4
C-Cl	C[CH]CC#N + [Cl]	84.8
C-C	C[CH]Cl + [CH2]C#N	80.5